Reaction energies, computed (isolated molecules, 298.15 K, from a machine-learned potential, ±3 kJ/mol)

reaction                                                                                                               type                                              heat of reaction (kJ/mol)
NC1CCN(C(F)(F)F)CC1 + chlorine, ClCl = NC1(Cl)CCN(C(F)(F)F)CC1 + hydrogen chloride, Cl                                 chlorination of a saturated carbon                -153.7
NC1CCN(C(F)(F)F)CC1 + chlorine, ClCl = NC1CCN(C(F)(F)F)CC1Cl + hydrogen chloride, Cl                                   chlorination of a saturated carbon                -131.3
CC(=O)COCOCOC(F)(F)F + methylamine, CN = CN=C(C)COCOCOC(F)(F)F + water, O                                              imine formation with methylamine                  1.5
CC(=O)COCOCOC(F)(F)F + chlorine, ClCl = CC(=O)COCOC(Cl)OC(F)(F)F + hydrogen chloride, Cl                               chlorination of a saturated carbon                -114.8
CC(=O)COCOCOC(F)(F)F + chlorine, ClCl = O=C(CCl)COCOCOC(F)(F)F + hydrogen chloride, Cl                                 chlorination of a saturated carbon                -103.2
CC(=O)COCOCOC(F)(F)F + hydroxylamine, NO = CC(COCOCOC(F)(F)F)=NO + water, O                                            oxime formation                                   -47.8
CCOc1cccc(C2CC2)c1 + chlorine, ClCl = ClCCOc1cccc(C2CC2)c1 + hydrogen chloride, Cl                                     chlorination of a saturated carbon                -113.3
CCOc1cccc(C2CC2)c1 + hydrogen, [H][H] = CCOc1cccc(C(C)C)c1                                                             opening of the three-membered ring with hydrogen  -153.1
CCOc1cccc(C2CC2)c1 + methane, C = ethane, CC + COc1cccc(C2CC2)c1                                                       exchange of groups with methane                   24.7
CCOc1cccc(C2CC2)c1 + chlorine, ClCl = CCOc1cccc(C2CC2Cl)c1 + hydrogen chloride, Cl                                     chlorination of a saturated carbon                -115.9
C=CC(CF)OC=Cc1ccc(C)cc1 + nitric acid, O[N+](=O)[O-] = C=CC(CF)OC=Cc1ccc(C)c([N+](=O)[O-])c1 + water, O                nitration of the aromatic ring with nitric acid   -123.3
C=CC(CF)OC=Cc1ccc(C)cc1 + chlorine, ClCl = C=CC(Cl)(CF)OC=Cc1ccc(C)cc1 + hydrogen chloride, Cl                         chlorination of a saturated carbon                -128.7
C=CC(CF)OC=Cc1ccc(C)cc1 + nitric acid, O[N+](=O)[O-] = C=CC(CF)OC=Cc1ccc(C)cc1[N+](=O)[O-] + water, O                  nitration of the aromatic ring with nitric acid   -115.7
C=CC(CF)OC=Cc1ccc(C)cc1 + methane, C = ethylene, C=C + Cc1ccc(C=COC(C)CF)cc1                                           exchange of groups with methane                   14.3
CC(=O)ON1CC(N)CC1=O + chlorine, ClCl = CC(=O)ON1C(=O)CC(N)C1Cl + hydrogen chloride, Cl                                 chlorination of a saturated carbon                -132.5
CC(=O)ON1CC(N)CC1=O + chlorine, ClCl = NC1CC(=O)N(OC(=O)CCl)C1 + hydrogen chloride, Cl                                 chlorination of a saturated carbon                -87.6
CC(=O)ON1CC(N)CC1=O + methane, C = ethane, CC + NC1CC(=O)N(OC=O)C1                                                     exchange of groups with methane                   50.3
CC(=O)Nc1ccc2ccc(NC(C)=O)nc2c1 + nitric acid, O[N+](=O)[O-] = CC(=O)Nc1ccc2ccc(NC(C)=O)c([N+](=O)[O-])c2n1 + water, O  nitration of the aromatic ring with nitric acid   -109.9
CC(=O)Nc1ccc2ccc(NC(C)=O)nc2c1 + methane, C = ethane, CC + CC(=O)Nc1ccc2ccc(NC=O)cc2n1                                 exchange of groups with methane                   36.2
CC(=O)Nc1ccc2ccc(NC(C)=O)nc2c1 + chlorine, ClCl = CC(=O)Nc1ccc2cc(Cl)c(NC(C)=O)nc2c1 + hydrogen chloride, Cl           chlorination of the aromatic ring                 -108.0
CC(=O)Nc1ccc2ccc(NC(C)=O)nc2c1 + water, O = CC(=O)Nc1ccc2ccc(N)nc2c1 + acetic acid, CC(=O)O                            hydrolysis of the C(=O)-N bond                    3.1
C#CCC=CC(=O)CC(C)C + water, O = C#CCC(O)CC(=O)CC(C)C                                                                   addition of water to the C=C bond                 -50.6
C#CCC=CC(=O)CC(C)C + hydrogen chloride, Cl = C#CCC(Cl)CC(=O)CC(C)C                                                     addition of hydrogen chloride to the C=C bond     -61.2
C#CCC=CC(=O)CC(C)C + hydrogen bromide, Br = C#CCC(Br)CC(=O)CC(C)C                                                      addition of hydrogen bromide to the C=C bond      -69.0
C#CCC=CC(=O)CC(C)C + hydrogen bromide, Br = C#CCCC(Br)C(=O)CC(C)C                                                      addition of hydrogen bromide to the C=C bond      -65.2
C[Si](C)(C)C=Cc1nn[nH]n1 + hydrogen bromide, Br = C[Si](C)(C)C(Br)Cc1nn[nH]n1                                          addition of hydrogen bromide to the C=C bond      -61.0
C[Si](C)(C)C=Cc1nn[nH]n1 + bromine, BrBr = C[Si](C)(C)C(Br)C(Br)c1nn[nH]n1                                             addition of bromine to the C=C bond               -96.6
C[Si](C)(C)C=Cc1nn[nH]n1 + water, O = C[Si](C)(C)C(O)Cc1nn[nH]n1                                                       addition of water to the C=C bond                 -21.3
C[Si](C)(C)C=Cc1nn[nH]n1 + hydrogen chloride, Cl = C[Si](C)(C)CC(Cl)c1nn[nH]n1                                         addition of hydrogen chloride to the C=C bond     -45.7